# Conformers, computed (gas phase, atoms numbered as in the SMILES, hydrogens last, ±0.4 kJ/mol)

## Oc1csc(Cc2ccccc2)n1

conformer,shape,energy above the lowest (kJ/mol)
1,H14-O1-C2-C3 -179°; S4-C5-C6-C7 -74°; C5-C6-C7-C8 111°,0.00
2,H14-O1-C2-C3 180°; S4-C5-C6-C7 -93°; C5-C6-C7-C8 91°,0.50
3,H14-O1-C2-C3 0°; S4-C5-C6-C7 -92°; C5-C6-C7-C8 -61°,11.92

## O=C=C(CCc1ccccc1)CC(=O)O

conformer,shape,energy above the lowest (kJ/mol)
1,C2-C3-C4-C5 -100°; C3-C4-C5-C6 -58°; C4-C5-C6-C7 -69°; C2-C3-C12-C13 -115°; C3-C12-C13-O14 -1°,0.00
2,C2-C3-C4-C5 -46°; C3-C4-C5-C6 -59°; C4-C5-C6-C7 -71°; C2-C3-C12-C13 112°; C3-C12-C13-O14 99°,0.05
3,C2-C3-C4-C5 -84°; C3-C4-C5-C6 64°; C4-C5-C6-C7 -96°; C2-C3-C12-C13 106°; C3-C12-C13-O14 -14°,1.38
4,C2-C3-C4-C5 -119°; C3-C4-C5-C6 59°; C4-C5-C6-C7 -116°; C2-C3-C12-C13 -121°; C3-C12-C13-O14 7°,2.35
5,C2-C3-C4-C5 -122°; C3-C4-C5-C6 -176°; C4-C5-C6-C7 -96°; C2-C3-C12-C13 -123°; C3-C12-C13-O14 -88°,2.74

## N#CCC1=CCC[C@H]1N

conformer,shape,energy above the lowest (kJ/mol)
1,C2-C3-C4-C5 -2°; C7-C8-N9-H18 46°,0.00
2,C2-C3-C4-C5 120°; C7-C8-N9-H18 -70°,3.80
3,C2-C3-C4-C5 1°; C7-C8-N9-H18 67°,7.33
4,C2-C3-C4-C5 0°; C7-C8-N9-H18 -46°,7.55
5,C2-C3-C4-C5 129°; C7-C8-N9-H18 178°,10.77